**Calculated reaction enthalpies from bond strengths (isolated molecules, 298.15 K, bond dissociation enthalpies in kJ/mol, ±2 kJ/mol)**

COC(=O)c1cnccc1OC(C)=O + [H][H] (hydrogen) → COC(=O)c1cccnc1 (3-methoxycarbonylpyridine) + CC(=O)O (acetic acid)
Broken: C-O in COC(=O)c1cnccc1OC(C)=O 418.0, H-H in [H][H] (hydrogen) 435.4
Formed: C-H in COC(=O)c1cccnc1 (3-methoxycarbonylpyridine) 474.4, O-H in CC(=O)O (acetic acid) 457.3
ΔH = 853.4 - 931.7 = -78.3 kJ/mol

O=[N+]([O-])c1cc(Br)[nH]n1 + N (ammonia) → NBr + O=[N+]([O-])c1cc[nH]n1
Broken: Br-C in O=[N+]([O-])c1cc(Br)[nH]n1 357.7, N-H in N (ammonia) 448.6
Formed: Br-N in NBr 217.8, C-H in O=[N+]([O-])c1cc[nH]n1 503.0
ΔH = 806.3 - 720.8 = 85.5 kJ/mol